Computed enthalpies of isomers (isolated molecules, 298.15 K)

C12H14S (±0.01 eV):

isomer: enthalpy above the lowest of these (eV)
Sc1cccc(/C=C/CC2CC2)c1: 0.000
Sc1cccc(/C=C\CC2CC2)c1: 0.094

C5H8FNO3 (±0.02 eV):

CC(=O)O[C@@H](F)CC(N)=O: 0.000
CC(=O)CN[C@@H](F)C(=O)O: 0.812
O=C(O)[C@@H]1CN(F)CCO1: 2.922

C12H14N2O (±0.011 eV):

N#Cc1ccc([C@@H](CN)C[C@@H]2CO2)cc1: 0.000
N#Cc1ccc([C@@H](CN)C[C@H]2CO2)cc1: 0.019

C10H13NO (±0.01 eV):

Cc1ccc(/C=C\OCN)cc1: 0.000
Cc1ccc(/C=C/OCN)cc1: 0.005

C17H22O3 (±0.013 eV):

O=C(O[C@@H]1CC[C@H]2COCCC[C@@H]2C1)c1ccccc1: 0.000
O=C(O[C@@H]1CC[C@@H]2COCCC[C@H]2C1)c1ccccc1: 0.015
O=C(O[C@@H]1CC[C@H]2COCCC[C@H]2C1)c1ccccc1: 0.028
O=C(O[C@@H]1CC[C@@H]2COCCC[C@@H]2C1)c1ccccc1: 0.144

C9H14O2 (±0.009 eV):

O=C(/C=C/C1CCC1)CCO: 0.000
O=C(/C=C\C1CCC1)CCO: 0.083

C9H12F2 (±0.009 eV):

C=CC[C@@H]1C[C@H]1/C=C/C(F)F: 0.000
C=CC[C@@H]1C[C@@H]1/C=C/C(F)F: 0.054
C=CC[C@@H]1C[C@H]1/C=C\C(F)F: 0.098
C=CC[C@@H]1C[C@@H]1/C=C\C(F)F: 0.141

C11H14O2 (±0.01 eV):

OCCC/C(O)=C/c1ccccc1: 0.000
OCCC/C(O)=C\c1ccccc1: 0.084